Computed heats of reaction (isolated molecules, 298.15 K, ±0.6 to 1.1 kcal/mol)

| reaction | type | ΔH (kcal/mol) |
| --- | --- | --- |
| C#Cc1cc2c(Cl)cnc(NC(C)=O)c2c(CNC=O)c1C + O ⇌ C#Cc1cc2c(Cl)cnc(N)c2c(CNC=O)c1C + CC(=O)O | hydrolysis of the C(=O)-N bond | -1.2 |
| CC(O)(C#N)c1ccc([N+](=O)[O-])cc1 + C ⇌ CC + N#CC(O)c1ccc([N+](=O)[O-])cc1 | exchange of groups with methane | 8.0 |
| C#CC(Cl)CCC=O + O ⇌ C#CC(O)CCC=O + Cl | exchange of chlorine for hydroxyl | 3.8 |